## Calculated conformers (isolated molecules, atoms numbered as in the SMILES, hydrogens last, machine-learned potential, ±0.1 kcal/mol)

### OB(O)c1n[nH]cc1/C=N\c1cc(Oc2cccnc2)ccn1

conformer	shape	ΔE (kcal/mol)
1	H24-O1-B2-O3 0°; O1-B2-O3-H25 -180°; O1-B2-C4-N5 -180°; C7-C8-C9-N10 7°; C9-N10-C11-C12 98°	0.00
2	H24-O1-B2-O3 -180°; O1-B2-O3-H25 0°; O1-B2-C4-N5 -1°; C7-C8-C9-N10 -7°; C9-N10-C11-C12 -98°	0.13
3	H24-O1-B2-O3 178°; O1-B2-O3-H25 -174°; O1-B2-C4-N5 15°; C7-C8-C9-N10 28°; C9-N10-C11-C12 96°	4.08
4	H24-O1-B2-O3 -178°; O1-B2-O3-H25 172°; O1-B2-C4-N5 -19°; C7-C8-C9-N10 -10°; C9-N10-C11-C12 108°	4.59

### OB(O)c1n[nH]nc1SCC(F)F

conformer	shape	ΔE (kcal/mol)
1	H14-O1-B2-O3 180°; O1-B2-O3-H15 0°; O1-B2-C4-N5 -1°; N7-C8-S9-C10 -2°; C8-S9-C10-C11 78°	0.00
2	H14-O1-B2-O3 179°; O1-B2-O3-H15 -180°; O1-B2-C4-N5 3°; N7-C8-S9-C10 68°; C8-S9-C10-C11 -81°	1.71
3	H14-O1-B2-O3 -180°; O1-B2-O3-H15 179°; O1-B2-C4-N5 -176°; N7-C8-S9-C10 71°; C8-S9-C10-C11 72°	1.78
4	H14-O1-B2-O3 0°; O1-B2-O3-H15 179°; O1-B2-C4-N5 -1°; N7-C8-S9-C10 74°; C8-S9-C10-C11 76°	2.47

### OB(O)c1nc(/C=N/c2ccnnn2)ncc1COC(F)(F)F

conformer	shape	ΔE (kcal/mol)
1	H24-O1-B2-O3 1°; O1-B2-O3-H25 178°; O1-B2-C4-N5 -177°; N5-C6-C7-N8 -2°; C7-N8-C9-C10 147°; hydrogen bond O3-H···N5 2.16 Å	0.00
2	H24-O1-B2-O3 179°; O1-B2-O3-H25 1°; O1-B2-C4-N5 1°; N5-C6-C7-N8 -177°; C7-N8-C9-C10 -145°; hydrogen bond O1-H···N5 2.19 Å	0.81
3	H24-O1-B2-O3 -178°; O1-B2-O3-H25 -1°; O1-B2-C4-N5 -4°; N5-C6-C7-N8 -178°; C7-N8-C9-C10 146°; hydrogen bond O1-H···N5 2.20 Å	1.34
4	H24-O1-B2-O3 2°; O1-B2-O3-H25 0°; O1-B2-C4-N5 -144°; N5-C6-C7-N8 176°; C7-N8-C9-C10 -146°	8.79
5	H24-O1-B2-O3 0°; O1-B2-O3-H25 0°; O1-B2-C4-N5 2°; N5-C6-C7-N8 179°; C7-N8-C9-C10 146°	9.06

### OB(O)c1nc(OC2CCCCC2)cc2ncncc12

conformer	shape	ΔE (kcal/mol)
1	H21-O1-B2-O3 180°; O1-B2-O3-H22 0°; O1-B2-C4-N5 1°; N5-C6-O7-C8 -2°; C6-O7-C8-C9 -79°; O7 on C8 equatorial; hydrogen bond O1-H···N5 2.14 Å	0.00
2	H21-O1-B2-O3 -180°; O1-B2-O3-H22 0°; O1-B2-C4-N5 -1°; N5-C6-O7-C8 -178°; C6-O7-C8-C9 -161°; O7 on C8 equatorial; hydrogen bond O1-H···N5 2.14 Å	1.38
3	H21-O1-B2-O3 -174°; O1-B2-O3-H22 172°; O1-B2-C4-N5 -22°; N5-C6-O7-C8 -3°; C6-O7-C8-C9 -78°; O7 on C8 equatorial; hydrogen bond O1-H···N5 2.23 Å	5.55
4	H21-O1-B2-O3 0°; O1-B2-O3-H22 -1°; O1-B2-C4-N5 159°; N5-C6-O7-C8 0°; C6-O7-C8-C9 -81°; O7 on C8 equatorial	8.26

### OB(O)c1ncc(COc2cnno2)[nH]1

conformer	shape	ΔE (kcal/mol)
1	H16-O1-B2-O3 -180°; O1-B2-O3-H17 1°; O1-B2-C4-N5 0°; C6-C7-C8-O9 -133°; C7-C8-O9-C10 70°	0.00
2	H16-O1-B2-O3 -180°; O1-B2-O3-H17 0°; O1-B2-C4-N5 -1°; C6-C7-C8-O9 -112°; C7-C8-O9-C10 73°	0.03
3	H16-O1-B2-O3 180°; O1-B2-O3-H17 0°; O1-B2-C4-N5 0°; C6-C7-C8-O9 120°; C7-C8-O9-C10 180°	0.46
4	H16-O1-B2-O3 -1°; O1-B2-O3-H17 1°; O1-B2-C4-N5 -1°; C6-C7-C8-O9 -132°; C7-C8-O9-C10 70°	7.08

### OB(O)c1nccc(N(c2cnsn2)C(F)(F)F)n1

conformer	shape	ΔE (kcal/mol)
1	H20-O1-B2-O3 -180°; O1-B2-O3-H21 180°; O1-B2-C4-N5 -1°; C7-C8-N9-C10 -168°; C8-N9-C10-C11 -86°	0.00
2	H20-O1-B2-O3 180°; O1-B2-O3-H21 180°; O1-B2-C4-N5 0°; C7-C8-N9-C10 -169°; C8-N9-C10-C11 -78°	0.01
3	H20-O1-B2-O3 180°; O1-B2-O3-H21 0°; O1-B2-C4-N5 1°; C7-C8-N9-C10 -163°; C8-N9-C10-C11 -73°; hydrogen bond O1-H···N5 2.25 Å	1.09
4	H20-O1-B2-O3 180°; O1-B2-O3-H21 -180°; O1-B2-C4-N5 -180°; C7-C8-N9-C10 9°; C8-N9-C10-C11 108°	1.30